# Conformers (computed, isolated molecules, atoms numbered as in the SMILES, hydrogens last, ±0.4 kJ/mol)

## C#C[C@H]1C[C@H](C(=O)O)CC[C@H]1C

| conformer | shape | energy above the lowest (kJ/mol) |
| --- | --- | --- |
| 1 | C4-C5-C6-O7 -15°; C5-C6-O8-H18 178°; C2 on C3 axial; C6 on C5 equatorial; C12 on C11 equatorial | 0.00 |
| 2 | C4-C5-C6-O7 128°; C5-C6-O8-H18 -179°; C2 on C3 axial; C6 on C5 equatorial; C12 on C11 equatorial | 3.82 |
| 3 | C4-C5-C6-O7 2°; C5-C6-O8-H18 -179°; C2 on C3 equatorial; C6 on C5 axial; C12 on C11 axial | 9.53 |
| 4 | C4-C5-C6-O7 -133°; C5-C6-O8-H18 178°; C2 on C3 equatorial; C6 on C5 axial; C12 on C11 axial | 10.14 |
| 5 | C4-C5-C6-O7 -101°; C5-C6-O8-H18 3°; C2 on C3 axial; C6 on C5 equatorial; C12 on C11 equatorial | 19.44 |

## C#C[C@H]1C[C@H](C(=O)O)CC[C@@H]1C

| conformer | shape | energy above the lowest (kJ/mol) |
| --- | --- | --- |
| 1 | C4-C5-C6-O7 0°; C5-C6-O8-H18 -179°; C2 on C3 equatorial; C6 on C5 axial; C12 on C11 equatorial | 0.00 |
| 2 | C4-C5-C6-O7 -133°; C5-C6-O8-H18 178°; C2 on C3 equatorial; C6 on C5 axial; C12 on C11 equatorial | 0.85 |
| 3 | C4-C5-C6-O7 -16°; C5-C6-O8-H18 178°; C2 on C3 axial; C6 on C5 equatorial; C12 on C11 axial | 4.44 |
| 4 | C4-C5-C6-O7 126°; C5-C6-O8-H18 -179°; C2 on C3 axial; C6 on C5 equatorial; C12 on C11 axial | 8.22 |
| 5 | C4-C5-C6-O7 -98°; C5-C6-O8-H18 -177° | 22.61 |

## C#C[C@H]1C[C@@H](C(=O)O)CC[C@H]1C

| conformer | shape | energy above the lowest (kJ/mol) |
| --- | --- | --- |
| 1 | C4-C5-C6-O7 106°; C5-C6-O8-H18 178°; C2 on C3 equatorial; C6 on C5 equatorial; C12 on C11 axial | 0.00 |
| 2 | C4-C5-C6-O7 17°; C5-C6-O8-H18 -178°; C2 on C3 equatorial; C6 on C5 equatorial; C12 on C11 axial | 0.15 |
| 3 | C4-C5-C6-O7 113°; C5-C6-O8-H18 178° | 20.82 |
| 4 | C4-C5-C6-O7 105°; C5-C6-O8-H18 -2°; C2 on C3 equatorial; C6 on C5 equatorial; C12 on C11 axial | 21.24 |
| 5 | C4-C5-C6-O7 21°; C5-C6-O8-H18 3°; C2 on C3 equatorial; C6 on C5 equatorial; C12 on C11 axial | 21.56 |